Dumbbell cut from graphene, hydrogen on its rim, C84H28, heated, 1.5 ps at each temperature, computed:

| temperature (K) | bonds left from before heating | pieces | outcome |
| --- | --- | --- | --- |
| 1000 | 100% | 1 | holds its shape |
| 1800 | 100% | 1 | holds its shape |
| 2500 | 100% | 1 | holds its shape |
| 3200 | 100% | 1 | holds its shape |
| 4000 | 99% | 1 | holds its shape |

* * *

Dumbbell cut from graphene, hydrogen on its rim, C88H28, heated, 1.5 ps at each temperature:

| temperature (K) | bonds left from before heating | pieces | outcome |
| --- | --- | --- | --- |
| 1000 | 100% | 1 | holds its shape |
| 1800 | 100% | 1 | holds its shape |
| 2500 | 100% | 1 | holds its shape |
| 3200 | 100% | 1 | holds its shape |
| 4000 | 100% | 1 | holds its shape |

* * *

Starfish cut from graphene, hydrogen on its rim, C70H26, heated, 1.5 ps at each temperature:

| temperature (K) | bonds left from before heating | pieces | outcome |
| --- | --- | --- | --- |
| 1000 | 100% | 1 | holds its shape |
| 1800 | 100% | 1 | holds its shape |
| 2500 | 100% | 1 | holds its shape |
| 3200 | 100% | 1 | holds its shape |
| 4000 | 100% | 1 | holds its shape |

* * *

Wagon cut from graphene, hydrogen on its rim, C62H24, heated, 1.5 ps at each temperature:

temperature (K)  bonds left from before heating  pieces  outcome
1000             100%                            1       holds its shape
1800             100%                            1       holds its shape
2500             100%                            1       holds its shape
3200             100%                            1       holds its shape
4000             100%                            1       holds its shape